Bond dissociation enthalpies of Cc1oc(C(=O)O)cc1N(C)C, computed (gas phase, 298.15 K, machine-learned potential, ±0.5 kcal/mol):

bond: radicals formed; bond dissociation enthalpy (kcal/mol)
C-N: C[N]c1cc(C(=O)O)oc1C + [CH3] (methyl radical); 66.5
C-H: [CH2]c1oc(C(=O)O)cc1N(C)C + [H] (hydrogen atom); 83.2
C-H: [CH2]N(C)c1cc(C(=O)O)oc1C + [H] (hydrogen atom); 92.6
C-N: Cc1[c]cc(C(=O)O)o1 + C[N]C; 99.0
C-O: Cc1oc([C]=O)cc1N(C)C + [OH] (hydroxyl radical); 108.2
O-H: Cc1oc(C([O])=O)cc1N(C)C + [H] (hydrogen atom); 109.9
C-C: [CH3] (methyl radical) + CN(C)c1[c]oc(C(=O)O)c1; 111.8
C-C: Cc1o[c]cc1N(C)C + O=[C]O; 112.6
C-H: Cc1oc(C(=O)O)[c]c1N(C)C + [H] (hydrogen atom); 120.2